**Computed bonds broken and formed (isolated molecules, 298.15 K, bond dissociation enthalpies in kJ/mol, ±2 kJ/mol)**

C#CCC(O)(C#N)CN + ClCl (chlorine) → Cl (hydrogen chloride) + C#CC(Cl)C(O)(C#N)CN
Broken: H-C in C#CCC(O)(C#N)CN 381.4, Cl-Cl in ClCl (chlorine) 242.0
Formed: H-Cl in Cl (hydrogen chloride) 431.1, C-Cl in C#CC(Cl)C(O)(C#N)CN 289.1
ΔH = 623.4 - 720.2 = -96.8 kJ/mol